# Calculated isomers (isolated molecules, 298.15 K)

## C8H12O4 (±0.02 eV)

isomer: enthalpy above the lowest of these (eV)
- CC(=O)OC[C@H](CC=O)C(C)=O: 0.000
- COC(=O)C[C@H](CC=O)C(C)=O: 0.099
- O=CC[C@H](CC(=O)O)C[C@H]1CO1: 0.977
- CC(=O)O[C@H](CC=O)C[C@@H]1CO1: 1.220

## C12H14O2 (±0.01 eV)

- O=CC[C@H](Cc1ccccc1)[C@H]1CO1: 0.000
- O=CC[C@H](Cc1ccccc1)[C@@H]1CO1: 0.003